Distorted molecules, calculated positions (Å) and forces (meV/Å, ±9). Atoms in the order of the SMILES, hydrogens last

C=CC/C=C/C(=O)Cc1ccncc1

Energy above the relaxed shape: 155 meV

atom  x (Å)   y (Å)   z (Å)   Fx (meV/Å)  Fy (meV/Å)  Fz (meV/Å)
C1    0.500   1.636   -2.018  -15         41          5
C2    1.357   0.861   -2.681  32          -20         -29
C3    1.668   -0.574  -2.349  3           -7          -10
C4    1.117   -1.001  -1.031  -20         -4          1
C5    0.196   -1.957  -0.867  6           4           3
C6    -0.389  -2.334  0.434   33          35          17
O7    -1.215  -3.224  0.501   -31         -30         -2
C8    0.007   -1.558  1.682   15          12          4
C9    -0.580  -0.169  1.670   -99         55          -14
C10   -1.931  0.034   1.398   21          -12         -4
C11   -2.429  1.330   1.378   21          8           12
N12   -1.689  2.419   1.609   -2          12          1
C13   -0.398  2.215   1.878   -80         -10         -30
C14   0.196   0.959   1.917   -3637       277         -746
H15   0.329   2.658   -2.325  -2          -17         5
H16   -0.055  1.279   -1.161  -7          -6          11
H17   1.882   1.266   -3.539  -7          -4          8
H18   1.293   -1.226  -3.141  0           6           7
H19   2.755   -0.698  -2.338  6           6           -5
H20   1.482   -0.456  -0.168  4           2           -1
H21   -0.198  -2.504  -1.715  0           -6          -8
H22   1.092   -1.502  1.772   -2          -9          -2
H23   -0.380  -2.121  2.530   2           -4          -1
H24   -2.586  -0.803  1.198   -15         -11         -5
H25   -3.475  1.505   1.165   -17         2           -7
H26   0.195   3.101   2.064   3           3           6
H27   1.167   0.875   2.118   3788        -326        783

CN(C)CC(=S)c1ccc(C(F)(F)F)cc1

Energy above the relaxed shape: 459 meV

atom  x (Å)   y (Å)   z (Å)   Fx (meV/Å)  Fy (meV/Å)  Fz (meV/Å)
C1    2.377   -0.485  -1.557  4           714         262
N2    2.050   -0.900  -0.206  -394        -562        -165
C3    3.276   -1.273  0.468   -1083       -581        1091
C4    1.102   -2.035  -0.211  1506        -339        -1015
C5    -0.203  -1.676  -0.834  -956        -181        31
S6    -0.920  -2.628  -1.961  437         72          147
C7    -0.907  -0.498  -0.308  -220        725         1453
C8    -1.902  0.127   -1.022  -913        458         -915
C9    -2.586  1.253   -0.510  -10         -35         -208
C10   -2.257  1.741   0.752   -130        -109        -826
C11   -2.939  2.982   1.292   1073        -1899       -158
F12   -3.124  2.858   2.602   -49         304         638
F13   -2.204  4.044   1.060   646         1134        124
F14   -4.097  3.175   0.736   -1519       310         -603
C15   -1.227  1.120   1.480   -2324       2304        925
C16   -0.653  0.032   1.007   3723        -3323       -1468
H17   2.850   -1.233  -2.187  251         -504        38
H18   1.493   -0.160  -2.070  -552        200         -256
H19   3.038   0.379   -1.477  44          -79         -128
H20   3.765   -2.127  0.003   340         -119        -267
H21   3.012   -1.581  1.498   291         218         -366
H22   3.910   -0.412  0.509   561         319         11
H23   1.532   -2.886  -0.809  -331        435         520
H24   0.959   -2.390  0.809   -82         78          121
H25   -2.163  -0.272  -2.016  137         369         579
H26   -3.353  1.749   -1.124  437         -360        451
H27   -1.033  1.523   2.455   405         -47         320
H28   0.239   -0.413  1.533   -1293       498         -334

CC(C)C[C@@](C)(O)C#N

Energy above the relaxed shape: 3719 meV

atom  x (Å)   y (Å)   z (Å)   Fx (meV/Å)  Fy (meV/Å)  Fz (meV/Å)
C1    1.605   -0.960  -1.775  -1994       -2112       -548
C2    0.947   -0.673  -0.456  -3738       -6106       571
C3    1.896   -0.384  0.593   526         -1503       3865
C4    -0.323  0.206   -0.585  2329        2224        -2403
C5    -1.328  0.424   0.489   6853        -1243       5251
C6    -2.475  1.170   0.218   427         -1667       -8400
O7    -1.448  -0.875  1.172   -1249       643         -120
C8    -0.447  1.283   1.484   1439        3983        6618
N9    -0.002  1.961   2.450   -2700       -4303       -6403
H10   2.392   -1.718  -1.700  -107        403         158
H11   0.865   -1.325  -2.571  1038        830         1073
H12   1.955   -0.025  -1.926  1886        2786        -2097
H13   0.537   -1.864  -0.210  506         3216        -79
H14   2.743   -1.113  0.712   -1087       145         -362
H15   1.409   -0.295  1.627   638         -315        -1482
H16   2.405   0.495   0.481   1122        2745        -573
H17   0.060   1.259   -1.052  -958        -1919       1456
H18   -0.881  -0.140  -1.391  -881        -1186       -1813
H19   -2.854  0.478   -0.633  -1104       1163        1605
H20   -2.961  1.352   1.023   -4016       1008        4791
H21   -2.240  2.058   -0.351  224         442         289
H22   -2.057  -0.909  1.961   846         766         -1398

Fc1ccc(Cl)[nH]1

Energy above the relaxed shape: 593 meV

atom  x (Å)   y (Å)   z (Å)   Fx (meV/Å)  Fy (meV/Å)  Fz (meV/Å)
F1    -1.895  -1.528  -0.429  189         424         483
C2    -0.924  -0.688  -0.029  -1170       -710        -5557
C3    -0.467  -0.373  1.134   3492        1899        2247
C4    0.760   0.478   0.831   -2135       -156        -536
C5    0.742   0.689   -0.550  -138        -1371       3054
Cl6   1.857   1.480   -1.449  1368        1175        -1343
N7    -0.235  -0.057  -1.123  -989        -631        4323
H8    -0.787  -0.682  2.109   -81         -115        -27
H9    1.378   0.961   1.583   -134        -149        -457
H10   -0.395  -0.210  -2.057  -400        -367        -2189

C=CC[C@@H](C=O)/C=C\C(C)C

Energy above the relaxed shape: 1934 meV

atom  x (Å)   y (Å)   z (Å)   Fx (meV/Å)  Fy (meV/Å)  Fz (meV/Å)
C1    1.447   3.316   -1.991  258         -1320       -2365
C2    0.411   3.168   -1.206  -554        -2489       15
C3    -0.473  1.948   -1.233  -3610       2783        -3701
C4    -0.510  1.139   -0.064  3579        -5725       1787
C5    -0.966  1.633   1.198   -1231       5137        1168
O6    -1.476  2.775   1.273   503         -2071       153
C7    -1.292  -0.220  -0.175  360         887         -745
C8    -0.883  -1.464  0.156   -3320       -754        -1792
C9    0.402   -1.921  0.689   -3309       -3491       1339
C10   0.071   -2.553  2.113   131         1737        -1613
C11   0.987   -2.993  -0.198  3097        989         -569
H12   1.646   2.670   -2.888  -337        342         1206
H13   2.090   4.124   -1.930  1044        1547        291
H14   0.196   3.787   -0.406  -141        1479        1360
H15   -0.323  1.364   -2.196  -91         509         1346
H16   -1.586  2.381   -1.270  1933        -711        -466
H17   0.593   0.833   0.126   -1344       195         75
H18   -0.783  1.128   2.142   28          -774        -32
H19   -2.267  0.032   -0.618  155         -818        280
H20   -1.677  -2.335  -0.099  1818        1988        727
H21   0.936   -1.097  0.874   2882        2816        254
H22   -0.394  -1.782  2.732   65          -259        72
H23   0.981   -2.896  2.541   604         -482        552
H24   -0.620  -3.333  1.908   -533        -863        292
H25   2.004   -3.250  0.286   -1614       -300        -744
H26   1.316   -2.505  -1.176  -755        -915        927
H27   0.342   -3.874  -0.362  386         561         184

C=C/C=C(\C(N)=O)C(=O)[S@@](C)=O

Energy above the relaxed shape: 273 meV

atom  x (Å)   y (Å)   z (Å)   Fx (meV/Å)  Fy (meV/Å)  Fz (meV/Å)
C1    2.388   -0.097  2.471   8           -36         194
C2    1.123   -0.405  2.142   527         428         -1259
C3    0.768   -0.240  0.710   -4922       -2367       3768
C4    -0.512  -0.543  0.224   1827        656         -237
C5    -1.634  -1.122  1.050   255         11          207
N6    -2.886  -0.918  0.587   21          20          -42
O7    -1.407  -1.721  2.088   -33         10          -33
C8    -0.717  -0.210  -1.186  -219        -63         19
O9    -1.785  -0.117  -1.758  -2          20          -61
S10   0.689   0.007   -2.415  -26         -7          -26
C11   0.277   1.736   -2.713  -5          21          -1
O12   2.057   -0.002  -1.846  18          4           -15
H13   3.094   0.236   1.721   0           3           28
H14   2.739   -0.184  3.489   35          5           2
H15   0.417   -0.762  2.873   -114        4           -227
H16   1.468   0.111   0.092   2593        1306        -2297
H17   -3.630  -1.367  1.091   17          -6          2
H18   -3.035  -0.551  -0.337  8           3           -16
H19   0.933   2.063   -3.516  6           0           -2
H20   0.477   2.306   -1.808  1           -9          -7
H21   -0.765  1.807   -3.014  2           -2          4